Vibrations (computed, gas phase, harmonic):

**CSC(=O)CCC(=O)C(C)(C)C, C9H16O2S**

Vibrational wavenumbers, cm⁻¹: 24, 33, 39, 72, 111, 117, 162, 186, 214, 224, 253, 273, 279, 296, 328, 357, 369, 393, 478, 497, 515, 564, 599, 723, 737, 752, 846, 933, 955, 960, 966, 967, 978, 984, 1008, 1036, 1047, 1074, 1109, 1203, 1236, 1252, 1268, 1305, 1355, 1376, 1401, 1402, 1406, 1431, 1448, 1456, 1469, 1480, 1484, 1488, 1491, 1506, 1512, 1524, 1737, 1760, 3032, 3036, 3041, 3050, 3060, 3065, 3106, 3107, 3113, 3116, 3117, 3120, 3126, 3137, 3166, 3167
Zero-point energy: 622.1 kJ/mol
Entropy at 298.15 K (vibrations below 60 cm^-1 counted as 60): 510.2 J/(mol K)
Rotational constants (GHz): 1.749, 0.392, 0.379

**CSC(=O)CCC(=O)C(F)(F)F, C6H7F3O2S**

Vibrational wavenumbers, cm⁻¹: 10, 28, 33, 75, 113, 119, 156, 187, 222, 251, 294, 326, 412, 432, 491, 501, 511, 584, 600, 694, 735, 751, 779, 942, 967, 976, 984, 1022, 1040, 1092, 1184, 1206, 1243, 1265, 1335, 1357, 1380, 1422, 1450, 1459, 1469, 1480, 1739, 1817, 3058, 3066, 3067, 3108, 3118, 3169, 3169
Zero-point energy: 340.3 kJ/mol
Entropy at 298.15 K (vibrations below 60 cm^-1 counted as 60): 481.3 J/(mol K)
Rotational constants (GHz): 1.978, 0.356, 0.345

**CSC(=O)CCC(=O)CN, C6H11NO2S**

Vibrational wavenumbers, cm⁻¹: 24, 35, 64, 91, 109, 116, 170, 183, 206, 269, 287, 346, 423, 481, 497, 516, 650, 714, 745, 803, 836, 933, 957, 975, 983, 989, 1016, 1052, 1105, 1157, 1169, 1219, 1253, 1356, 1364, 1379, 1396, 1406, 1453, 1461, 1466, 1469, 1480, 1678, 1733, 1780, 3032, 3050, 3063, 3066, 3076, 3103, 3113, 3168, 3169, 3507, 3582
Zero-point energy: 447.0 kJ/mol
Entropy at 298.15 K (vibrations below 60 cm^-1 counted as 60): 466.4 J/(mol K)
Rotational constants (GHz): 2.424, 0.536, 0.490

**CSC(=O)CCC(=O)OC(F)(F)F, C6H7F3O3S**

Vibrational wavenumbers, cm⁻¹: 13, 27, 44, 81, 107, 112, 119, 146, 183, 256, 264, 300, 384, 420, 432, 499, 509, 551, 559, 637, 664, 723, 733, 750, 869, 915, 961, 973, 984, 997, 1033, 1090, 1156, 1211, 1241, 1262, 1268, 1293, 1357, 1381, 1414, 1455, 1461, 1469, 1479, 1739, 1860, 3063, 3067, 3073, 3113, 3131, 3168, 3170
Zero-point energy: 353.9 kJ/mol
Entropy at 298.15 K (vibrations below 60 cm^-1 counted as 60): 496.6 J/(mol K)
Rotational constants (GHz): 1.718, 0.290, 0.278

**CSC(=O)CCC(=O)S(C)(=O)=O, C6H10O4S2**

Vibrational wavenumbers, cm⁻¹: 20, 32, 34, 75, 106, 117, 138, 162, 187, 197, 233, 258, 295, 329, 367, 384, 493, 500, 506, 538, 546, 706, 730, 748, 770, 933, 961, 967, 974, 980, 984, 1021, 1039, 1090, 1181, 1205, 1252, 1351, 1356, 1370, 1378, 1399, 1444, 1452, 1459, 1461, 1468, 1480, 1742, 1794, 3059, 3063, 3066, 3069, 3104, 3114, 3167, 3170, 3175, 3192
Zero-point energy: 427.0 kJ/mol
Entropy at 298.15 K (vibrations below 60 cm^-1 counted as 60): 507.1 J/(mol K)
Rotational constants (GHz): 1.850, 0.313, 0.305

**CSC(=O)CCC(=O)c1ccc(N)cc1, C11H13NO2S**

Vibrational wavenumbers, cm⁻¹: 22, 29, 39, 72, 105, 106, 113, 132, 189, 252, 276, 282, 312, 326, 377, 393, 416, 481, 486, 494, 526, 555, 573, 615, 647, 719, 731, 744, 758, 828, 842, 850, 939, 958, 966, 978, 983, 995, 1010, 1030, 1035, 1087, 1095, 1145, 1194, 1202, 1236, 1278, 1319, 1335, 1354, 1361, 1380, 1404, 1451, 1458, 1468, 1470, 1480, 1558, 1626, 1652, 1671, 1732, 1742, 3049, 3058, 3064, 3099, 3116, 3165, 3166, 3175, 3176, 3201, 3208, 3580, 3687
Zero-point energy: 583.9 kJ/mol
Entropy at 298.15 K (vibrations below 60 cm^-1 counted as 60): 524.9 J/(mol K)
Rotational constants (GHz): 1.714, 0.198, 0.193